## Electron affinities of radicals, calculated (isolated molecules, 298.15 K, ±2 kJ/mol)

radical: anion; electron affinity (kJ/mol)
C=C[C](CN)C(=O)NCOC(C)=O: C=C[C-](CN)C(=O)NCOC(C)=O; 184.2
C=CC(CN)C(=O)[N]COC(C)=O: C=CC(CN)C(=O)[N-]COC(C)=O; 321.9
[CH2]C(=O)OCNC(=O)C(C=C)CN: C=CC(CN)C(=O)NCOC([CH2-])=O; 230.1